Computed conformers (isolated molecules, atoms numbered as in the SMILES, hydrogens last, ±0.4 kJ/mol)

CC(C)(Cc1nc(S)cnc1[C@](/C=N/O)(CO)NO)CC(F)F

| conformer | shape | energy above the lowest (kJ/mol) |
| --- | --- | --- |
| 1 | C1-C2-C4-C5 -75°; C2-C4-C5-N6 65°; N6-C7-S8-H32 -180°; N10-C11-C12-C13 -119°; C11-C12-C13-N14 -121°; hydrogen bond O17-H···N14 2.19 Å; hydrogen bond O19-H···N10 2.18 Å | 0.00 |
| 2 | C1-C2-C4-C5 -63°; C2-C4-C5-N6 -66°; N6-C7-S8-H32 8°; N10-C11-C12-C13 139°; C11-C12-C13-N14 123°; hydrogen bond O17-H···N10 2.19 Å | 1.35 |
| 3 | C1-C2-C4-C5 -51°; C2-C4-C5-N6 -57°; N6-C7-S8-H32 180°; N10-C11-C12-C13 -121°; C11-C12-C13-N14 3°; hydrogen bond O19-H···N10 1.99 Å | 1.91 |
| 4 | C1-C2-C4-C5 70°; C2-C4-C5-N6 -81°; N6-C7-S8-H32 2°; N10-C11-C12-C13 -171°; C11-C12-C13-N14 -113°; hydrogen bond O17-H···N10 1.99 Å | 9.77 |
| 5 | C1-C2-C4-C5 -45°; C2-C4-C5-N6 -64°; N6-C7-S8-H32 179°; N10-C11-C12-C13 18°; C11-C12-C13-N14 117°; hydrogen bond O19-H···N14 2.10 Å | 10.31 |

CC(C)(Cc1nc(S)cnc1[C@](/C=N\O)(CO)NO)CC(F)F

| conformer | shape | energy above the lowest (kJ/mol) |
| --- | --- | --- |
| 1 | C1-C2-C4-C5 40°; C2-C4-C5-N6 61°; N6-C7-S8-H32 180°; N10-C11-C12-C13 122°; C11-C12-C13-N14 169°; hydrogen bond O17-H···N10 2.06 Å; hydrogen bond N18-H···O15 2.13 Å; hydrogen bond O19-H···O17 1.92 Å | 0.00 |
| 2 | C1-C2-C4-C5 45°; C2-C4-C5-N6 63°; N6-C7-S8-H32 -2°; N10-C11-C12-C13 128°; C11-C12-C13-N14 -51°; hydrogen bond O17-H···N10 2.03 Å; hydrogen bond O19-H···O17 1.90 Å | 0.08 |
| 3 | C1-C2-C4-C5 -69°; C2-C4-C5-N6 52°; N6-C7-S8-H32 -3°; N10-C11-C12-C13 -124°; C11-C12-C13-N14 37°; hydrogen bond O19-H···N10 2.24 Å | 5.85 |
| 4 | C1-C2-C4-C5 -78°; C2-C4-C5-N6 43°; N6-C7-S8-H32 1°; N10-C11-C12-C13 -120°; C11-C12-C13-N14 -180°; hydrogen bond N18-H···O15 2.23 Å; hydrogen bond O19-H···N10 2.09 Å | 15.16 |
| 5 | C1-C2-C4-C5 169°; C2-C4-C5-N6 -60°; N6-C7-S8-H32 -180°; N10-C11-C12-C13 123°; C11-C12-C13-N14 -53°; hydrogen bond O17-H···N10 2.06 Å; hydrogen bond O19-H···O17 1.93 Å | 16.83 |

CC(C)(Cl)/C=C\c1oc(F)nc1NS(=O)(=O)c1csnn1

| conformer | shape | energy above the lowest (kJ/mol) |
| --- | --- | --- |
| 1 | C1-C2-C5-C6 -77°; C5-C6-C7-O8 32°; N11-C12-N13-S14 -114°; C12-N13-S14-O15 166°; N13-S14-C17-C18 -107° | 0.00 |
| 2 | C1-C2-C5-C6 -117°; C5-C6-C7-O8 54°; N11-C12-N13-S14 -153°; C12-N13-S14-O15 170°; N13-S14-C17-C18 -125° | 5.96 |
| 3 | C1-C2-C5-C6 26°; C5-C6-C7-O8 -138°; N11-C12-N13-S14 3°; C12-N13-S14-O15 171°; N13-S14-C17-C18 -130° | 8.37 |
| 4 | C1-C2-C5-C6 150°; C5-C6-C7-O8 49°; N11-C12-N13-S14 -155°; C12-N13-S14-O15 167°; N13-S14-C17-C18 61° | 13.69 |

CC(C)(Cl)c1ccnc2ncnc(C(=O)Nc3ccccn3)c12

| conformer | shape | energy above the lowest (kJ/mol) |
| --- | --- | --- |
| 1 | C1-C2-C5-C6 -47°; N12-C13-C14-O15 -144°; C13-C14-N16-C17 -177°; C14-N16-C17-C18 -6° | 0.00 |
| 2 | C1-C2-C5-C6 -46°; N12-C13-C14-O15 -142°; C13-C14-N16-C17 -179°; C14-N16-C17-C18 -1° | 0.02 |
| 3 | C1-C2-C5-C6 -172°; N12-C13-C14-O15 -149°; C13-C14-N16-C17 -177°; C14-N16-C17-C18 -4° | 16.34 |
| 4 | C1-C2-C5-C6 -84°; N12-C13-C14-O15 122°; C13-C14-N16-C17 -18°; C14-N16-C17-C18 -15° | 24.64 |

CC(C)(F)C(=O)Nc1nnn(C#CBr)n1

| conformer | shape | energy above the lowest (kJ/mol) |
| --- | --- | --- |
| 1 | C1-C2-C5-O6 64°; C2-C5-N7-C8 180°; C5-N7-C8-N9 176° | 0.00 |
| 2 | C1-C2-C5-O6 -59°; C2-C5-N7-C8 -179°; C5-N7-C8-N9 -20° | 6.83 |
| 3 | C1-C2-C5-O6 40°; C2-C5-N7-C8 -17°; C5-N7-C8-N9 -46° | 21.02 |
| 4 | C1-C2-C5-O6 -86°; C2-C5-N7-C8 -16°; C5-N7-C8-N9 143° | 21.84 |
| 5 | C1-C2-C5-O6 116°; C2-C5-N7-C8 -180°; C5-N7-C8-N9 179° | 27.79 |

CC(C)(F)C(C)(C)[C@H]1NCCC[C@@]1(F)CCO

| conformer | shape | energy above the lowest (kJ/mol) |
| --- | --- | --- |
| 1 | C1-C2-C5-C6 161°; C2-C5-C8-N9 64°; C12-C13-C15-C16 -53°; C13-C15-C16-O17 83°; C15-C16-O17-H42 179° | 0.00 |
| 2 | C1-C2-C5-C6 -66°; C2-C5-C8-N9 38°; C12-C13-C15-C16 -164°; C13-C15-C16-O17 -173°; C15-C16-O17-H42 -67°; C5 on C8 axial; F14 on C13 axial; C15 on C13 equatorial | 1.45 |
| 3 | C1-C2-C5-C6 73°; C2-C5-C8-N9 77°; C12-C13-C15-C16 -59°; C13-C15-C16-O17 -74°; C15-C16-O17-H42 51° | 3.22 |
| 4 | C1-C2-C5-C6 51°; C2-C5-C8-N9 35°; C12-C13-C15-C16 -60°; C13-C15-C16-O17 -176°; C15-C16-O17-H42 177°; C5 on C8 axial; F14 on C13 axial; C15 on C13 equatorial | 8.64 |
| 5 | C1-C2-C5-C6 -64°; C2-C5-C8-N9 35°; C12-C13-C15-C16 -55°; C13-C15-C16-O17 82°; C15-C16-O17-H42 71°; C5 on C8 axial; F14 on C13 axial; C15 on C13 equatorial | 11.21 |